# Calculated conformers (gas phase, atoms numbered as in the SMILES, hydrogens last, from a machine-learned potential, ±0.004 eV)

## O=CCN(C=O)CO

conformer	shape	relative energy (eV)
1	O1-C2-C3-N4 7°; C2-C3-N4-C5 109°; C3-N4-C5-O6 2°; C3-N4-C7-O8 98°; N4-C7-O8-H15 -54°; hydrogen bond O8-H···O1 1.97 Å	0.000
2	O1-C2-C3-N4 -3°; C2-C3-N4-C5 -91°; C3-N4-C5-O6 -5°; C3-N4-C7-O8 71°; N4-C7-O8-H15 64°	0.069
3	O1-C2-C3-N4 1°; C2-C3-N4-C5 124°; C3-N4-C5-O6 168°; C3-N4-C7-O8 -97°; N4-C7-O8-H15 -70°	0.097
4	O1-C2-C3-N4 8°; C2-C3-N4-C5 -73°; C3-N4-C5-O6 169°; C3-N4-C7-O8 -52°; N4-C7-O8-H15 -60°	0.112
5	O1-C2-C3-N4 -135°; C2-C3-N4-C5 -107°; C3-N4-C5-O6 6°; C3-N4-C7-O8 70°; N4-C7-O8-H15 -150°	0.189

## O=CCN(C=O)COc1ccccc1

conformer	shape	relative energy (eV)
1	O1-C2-C3-N4 -152°; C2-C3-N4-C5 -110°; C3-N4-C5-O6 -179°; C3-N4-C7-O8 -58°; N4-C7-O8-C9 -76°	0.000
2	O1-C2-C3-N4 -4°; C2-C3-N4-C5 107°; C3-N4-C5-O6 -180°; C3-N4-C7-O8 -56°; N4-C7-O8-C9 -72°	0.001
3	O1-C2-C3-N4 2°; C2-C3-N4-C5 112°; C3-N4-C5-O6 -3°; C3-N4-C7-O8 -75°; N4-C7-O8-C9 176°	0.011
4	O1-C2-C3-N4 -149°; C2-C3-N4-C5 -87°; C3-N4-C5-O6 -7°; C3-N4-C7-O8 -65°; N4-C7-O8-C9 169°	0.034
5	O1-C2-C3-N4 139°; C2-C3-N4-C5 105°; C3-N4-C5-O6 -6°; C3-N4-C7-O8 -73°; N4-C7-O8-C9 175°	0.077